Acidities (computed, gas phase, 298.15 K, machine-learned potential, ±0.5 kcal/mol)

COc1ccc(CCOC(C)=O)cc1

| ion formed | atom | deprotonation enthalpy (kcal/mol) |
| --- | --- | --- |
| [CH2-]C(=O)OCCc1ccc(OC)cc1 | C | 368.0 |

CN(C)c1ccc(CN)cn1

| ion formed | atom | deprotonation enthalpy (kcal/mol) |
| --- | --- | --- |
| CN(C)c1ccc(C[NH-])cn1 | N | 390.4 |

CC(=O)ON1CC(O)CC1=O

| ion formed | atom | deprotonation enthalpy (kcal/mol) |
| --- | --- | --- |
| CC(=O)ON1CC(O)[CH-]C1=O | C | 350.4 |
| [CH2-]C(=O)ON1CC(O)CC1=O | C | 352.3 |
| CC(=O)ON1CC([O-])CC1=O | O | 355.5 |

NC(=O)c1cc(Cl)ccn1

| ion formed | atom | deprotonation enthalpy (kcal/mol) |
| --- | --- | --- |
| [NH-]C(=O)c1cc(Cl)ccn1 | N | 357.6 |

O=C(O)c1cccc(OCS)c1

| ion formed | atom | deprotonation enthalpy (kcal/mol) |
| --- | --- | --- |
| O=C([O-])c1cccc(OCS)c1 | O | 336.1 |
| O=C(O)c1cccc(OC[S-])c1 | S | 338.5 |

CC(Cc1ccccc1)[N+](=O)[O-]

| ion formed | atom | deprotonation enthalpy (kcal/mol) |
| --- | --- | --- |
| C[C-](Cc1ccccc1)[N+](=O)[O-] | C | 352.5 |

NC1CCC([N+](=O)[O-])CC1

| ion formed | atom | deprotonation enthalpy (kcal/mol) |
| --- | --- | --- |
| NC1CC[C-]([N+](=O)[O-])CC1 | C | 356.1 |
| [NH-]C1CCC([N+](=O)[O-])CC1 | N | 384.5 |

CC(=O)Nc1nc(CO)c[nH]1

| ion formed | atom | deprotonation enthalpy (kcal/mol) |
| --- | --- | --- |
| CC(=O)[N-]c1nc(CO)c[nH]1 | N | 338.0 |
| CC(=O)Nc1nc(CO)c[n-]1 | N | 338.1 |
| [CH2-]C(=O)Nc1nc(CO)c[nH]1 | C | 356.5 |
| CC(=O)Nc1nc(C[O-])c[nH]1 | O | 375.0 |

N#CN1CCN(CO)CC1

| ion formed | atom | deprotonation enthalpy (kcal/mol) |
| --- | --- | --- |
| N#CN1CCN(C[O-])CC1 | O | 359.5 |